# Conformers, computed (isolated molecules, atoms numbered as in the SMILES, hydrogens last, ±0.4 kJ/mol)

## O/N=C(/CBr)c1cccs1

| conformer | shape | relative energy (kJ/mol) |
| --- | --- | --- |
| 1 | H11-O1-N2-C3 -179°; N2-C3-C4-Br5 -107°; N2-C3-C6-C7 -179° | 0.0 |
| 2 | H11-O1-N2-C3 179°; N2-C3-C4-Br5 -105°; N2-C3-C6-C7 8° | 6.0 |
| 3 | H11-O1-N2-C3 180°; N2-C3-C4-Br5 -112°; N2-C3-C6-C7 99° | 18.6 |

## O/N=C(\CBr)c1cccs1

| conformer | shape | relative energy (kJ/mol) |
| --- | --- | --- |
| 1 | H11-O1-N2-C3 -180°; N2-C3-C4-Br5 -95°; N2-C3-C6-C7 174° | 0.0 |
| 2 | H11-O1-N2-C3 -180°; N2-C3-C4-Br5 93°; N2-C3-C6-C7 -1° | 6.6 |

## NNc1coc(Br)n1

| conformer | shape | relative energy (kJ/mol) |
| --- | --- | --- |
| 1 | H9-N1-N2-C3 84°; N1-N2-C3-C4 -21° | 0.0 |
| 2 | H9-N1-N2-C3 -91°; N1-N2-C3-C4 -19° | 1.2 |
| 3 | H9-N1-N2-C3 31°; N1-N2-C3-C4 -142° | 5.6 |

## CC#CC[C@H](C#N)c1ccncc1

| conformer | shape | relative energy (kJ/mol) |
| --- | --- | --- |
| 1 | C3-C4-C5-C6 -175°; C4-C5-C8-C9 -91° | 0.0 |
| 2 | C3-C4-C5-C6 63°; C4-C5-C8-C9 102° | 1.3 |
| 3 | C3-C4-C5-C6 64°; C4-C5-C8-C9 -80° | 1.3 |
| 4 | C3-C4-C5-C6 -61°; C4-C5-C8-C9 91° | 1.5 |

## OC1(F)CCC1

| conformer | shape | relative energy (kJ/mol) |
| --- | --- | --- |
| 1 | H7-O1-C2-F3 -67° | 0.0 |
| 2 | H7-O1-C2-F3 -61° | 2.3 |

## CS[C@]1(C(C)C)C[C@H]2CCC[C@@H](O)[C@]21Cl

| conformer | shape | relative energy (kJ/mol) |
| --- | --- | --- |
| 1 | C1-S2-C3-C4 168°; S2-C3-C4-C5 51°; C11-C12-O13-H36 -175° | 0.0 |
| 2 | C1-S2-C3-C4 95°; S2-C3-C4-C5 64°; C11-C12-O13-H36 -49° | 2.1 |
| 3 | C1-S2-C3-C4 -68°; S2-C3-C4-C5 60°; C11-C12-O13-H36 -172° | 3.7 |
| 4 | C1-S2-C3-C4 -58°; S2-C3-C4-C5 -51°; C11-C12-O13-H36 -45° | 4.6 |
| 5 | C1-S2-C3-C4 167°; S2-C3-C4-C5 52°; C11-C12-O13-H36 -76° | 11.4 |